Isomers, computed (isolated molecules, 298.15 K, from a machine-learned potential, ±0.9 kJ/mol):

C10H17NO:

isomer	enthalpy above the lowest of these (kJ/mol)
CC[C@]1(/C=N/O)CC[C@@H]2CC[C@H]21	84
CC[C@]1(/C=N\O)CC[C@H]2CC[C@H]21	9
CC[C@]1(/C=N/O)CC[C@H]2CC[C@H]21	1
CC[C@]1(/C=N/O)CC[C@@H]2CC[C@@H]21	0

C10H12O:

isomer	enthalpy above the lowest of these (kJ/mol)
Cc1ccc([C@H]2C[C@H]2O)cc1	3
Cc1ccc([C@H]2C[C@@H]2O)cc1	0